Enthalpies of isomers (computed, gas phase, 298.15 K):

**C12H13F2N3O (±3 kJ/mol)**

isomer	relative enthalpy (kJ/mol)
FC(F)[C@H]1CCc2[nH]c3nccnc3c2COC1	0.0
FC(F)C[C@H](CCc1cccnn1)c1ncco1	95.0
FC(F)n1cnc(C#CN2CC[C@H]3CCO[C@H]32)c1	205.2

**C5H7F3O3S (±0.9 kJ/mol)**

isomer	relative enthalpy (kJ/mol)
C[S@](=O)CO/C=C\OC(F)(F)F	0.0
C[S@](=O)CO/C=C/OC(F)(F)F	4.4